## Conformers (computed, gas phase, atoms numbered as in the SMILES, hydrogens last, ±0.4 kJ/mol)

### O=C(Oc1oncc1OC1CCCCCC1)c1cnc[nH]1

conformer: shape, ΔE (kJ/mol)
- 1: O1-C2-O3-C4 8°; C2-O3-C4-O5 74°; C7-C8-O9-C10 -174°; C8-O9-C10-C11 74°; O1-C2-C17-C18 179°, 0.0
- 2: O1-C2-O3-C4 2°; C2-O3-C4-O5 -116°; C7-C8-O9-C10 41°; C8-O9-C10-C11 67°; O1-C2-C17-C18 180°, 5.1
- 3: O1-C2-O3-C4 5°; C2-O3-C4-O5 -120°; C7-C8-O9-C10 42°; C8-O9-C10-C11 66°; O1-C2-C17-C18 -180°, 5.2
- 4: O1-C2-O3-C4 1°; C2-O3-C4-O5 -107°; C7-C8-O9-C10 45°; C8-O9-C10-C11 -170°; O1-C2-C17-C18 -180°, 6.0
- 5: O1-C2-O3-C4 -1°; C2-O3-C4-O5 90°; C7-C8-O9-C10 163°; C8-O9-C10-C11 -65°; O1-C2-C17-C18 177°, 7.3

### O=C(Oc1scnc1Cl)c1nc(N(O)/C=N\O)ns1

- 1: O1-C2-O3-C4 -3°; C2-O3-C4-S5 104°; O1-C2-C10-N11 -178°; N11-C12-N13-O14 166°; C12-N13-O14-H21 149°; hydrogen bond O14-H···O17 1.93 Å, 0.0
- 2: O1-C2-O3-C4 5°; C2-O3-C4-S5 -102°; O1-C2-C10-N11 0°; N11-C12-N13-O14 167°; C12-N13-O14-H21 149°; hydrogen bond O14-H···O17 1.92 Å, 0.9
- 3: O1-C2-O3-C4 3°; C2-O3-C4-S5 -107°; O1-C2-C10-N11 175°; N11-C12-N13-O14 -24°; C12-N13-O14-H21 144°; hydrogen bond O14-H···O17 2.01 Å, 2.1
- 4: O1-C2-O3-C4 3°; C2-O3-C4-S5 -102°; O1-C2-C10-N11 3°; N11-C12-N13-O14 22°; C12-N13-O14-H21 -143°; hydrogen bond O14-H···O17 2.02 Å, 4.3
- 5: O1-C2-O3-C4 -4°; C2-O3-C4-S5 72°; O1-C2-C10-N11 -3°; N11-C12-N13-O14 -24°; C12-N13-O14-H21 144°; hydrogen bond O14-H···O17 2.01 Å, 4.5

### O=C(Oc1snnc1Cl)c1ccccc1

- 1: O1-C2-O3-C4 0°; C2-O3-C4-S5 1°; O1-C2-C10-C11 0°, 0.0
- 2: O1-C2-O3-C4 -5°; C2-O3-C4-S5 108°; O1-C2-C10-C11 0°, 16.0

### O=C(S)c1ccccc1Cl

- 1: O1-C2-S3-H11 3°; O1-C2-C4-C5 -135°, 0.0
- 2: O1-C2-S3-H11 -179°; O1-C2-C4-C5 52°, 4.4

15
O=C(S)c1ccccc1Cl conformer 1, 0.0 kJ/mol
O -2.359 1.748 -0.028
C -1.737 0.922 0.584
S -2.249 0.312 2.186
C -0.469 0.295 0.103
C -0.300 -1.086 0.217
C 0.845 -1.708 -0.259
C 1.849 -0.944 -0.841
C 1.706 0.434 -0.949
C 0.550 1.050 -0.486
Cl 0.443 2.767 -0.609
H -3.375 1.036 2.181
H -1.089 -1.672 0.669
H 0.951 -2.779 -0.175
H 2.748 -1.416 -1.209
H 2.485 1.041 -1.386

15
O=C(S)c1ccccc1Cl conformer 2, 4.4 kJ/mol
O -2.170 2.140 -0.070
C -1.972 0.956 0.029
S -3.333 -0.121 0.401
C -0.589 0.382 -0.032
C 0.348 0.947 0.835
C 1.659 0.496 0.859
C 2.056 -0.516 -0.008
C 1.145 -1.069 -0.897
C -0.172 -0.623 -0.903
Cl -1.254 -1.309 -2.067
H -2.635 -1.261 0.419
H 0.027 1.747 1.487
H 2.369 0.937 1.544
H 3.076 -0.870 -0.004
H 1.444 -1.837 -1.596

### O=C(S)c1ncno1

- 1: O1-C2-S3-H9 180°; O1-C2-C4-N5 -180°, 0.0
- 2: O1-C2-S3-H9 0°; O1-C2-C4-N5 179°, 1.4
- 3: O1-C2-S3-H9 0°; O1-C2-C4-N5 0°, 8.4
- 4: O1-C2-S3-H9 180°; O1-C2-C4-N5 0°, 10.5

10
O=C(S)c1ncno1 conformer 1, 0.0 kJ/mol
O 1.033 1.380 -1.978
C 0.500 1.305 -0.903
S 0.089 2.721 0.059
C 0.148 -0.021 -0.304
N -0.425 -0.260 0.834
C -0.477 -1.630 0.829
N 0.027 -2.193 -0.233
O 0.450 -1.112 -1.003
H -0.448 2.024 1.070
H -0.895 -2.216 1.628

10
O=C(S)c1ncno1 conformer 2, 1.4 kJ/mol
O -0.952 0.934 1.986
C -0.866 0.096 1.128
S -1.858 -1.361 1.003
C 0.130 0.195 0.023
N 0.312 -0.651 -0.940
C 1.331 -0.050 -1.634
N 1.743 1.080 -1.133
O 0.936 1.253 -0.011
H -2.547 -1.037 2.105
H 1.771 -0.459 -2.527

10
O=C(S)c1ncno1 conformer 3, 8.4 kJ/mol
O -0.220 -1.828 1.443
C 0.337 -1.258 0.545
S 1.750 -1.873 -0.330
C -0.129 0.077 0.064
N -1.124 0.770 0.514
C -1.065 1.876 -0.295
N -0.107 1.869 -1.181
O 0.533 0.653 -0.944
H 1.776 -2.989 0.409
H -1.749 2.703 -0.224

10
O=C(S)c1ncno1 conformer 4, 10.5 kJ/mol
O 0.946 -0.492 -2.327
C 1.118 -0.287 -1.157
S 2.739 -0.269 -0.457
C -0.050 -0.041 -0.251
N -1.296 -0.029 -0.597
C -1.907 0.233 0.602
N -1.103 0.374 1.618
O 0.158 0.190 1.050
H 2.367 0.001 0.799
H -2.973 0.320 0.721

### O=C(S)c1nsnc1C(=O)Oc1cnnc2ncncc12

- 1: O1-C2-S3-H22 1°; O1-C2-C4-N5 171°; N7-C8-C9-O10 98°; C8-C9-O11-C12 174°; C9-O11-C12-C13 -113°, 0.0
- 2: O1-C2-S3-H22 0°; O1-C2-C4-N5 -175°; N7-C8-C9-O10 70°; C8-C9-O11-C12 180°; C9-O11-C12-C13 -58°, 1.1
- 3: O1-C2-S3-H22 180°; O1-C2-C4-N5 -175°; N7-C8-C9-O10 71°; C8-C9-O11-C12 178°; C9-O11-C12-C13 -60°, 1.6
- 4: O1-C2-S3-H22 0°; O1-C2-C4-N5 176°; N7-C8-C9-O10 -77°; C8-C9-O11-C12 170°; C9-O11-C12-C13 -58°, 1.8
- 5: O1-C2-S3-H22 180°; O1-C2-C4-N5 -178°; N7-C8-C9-O10 79°; C8-C9-O11-C12 -171°; C9-O11-C12-C13 60°, 1.9